## Bond dissociation enthalpies, calculated (isolated molecules, 298.15 K, ±3 kJ/mol)

### CC(=O)Nc1c[nH]cc1CCCC1CC1

bond: radicals formed; bond dissociation enthalpy (kJ/mol)
C-C: [CH2]c1c[nH]cc1NC(C)=O + [CH2]CC1CC1; 324
C-N: acetyl radical (C[C]=O) + [NH]c1c[nH]cc1CCCC1CC1; 339
C-C: [CH2]Cc1c[nH]cc1NC(C)=O + [CH2]C1CC1; 360
C-H: CC(=O)Nc1c[nH]cc1[CH]CCC1CC1 + hydrogen atom ([H]); 369
C-C: methyl radical ([CH3]) + O=[C]Nc1c[nH]cc1CCCC1CC1; 371
N-H: CC(=O)[N]c1c[nH]cc1CCCC1CC1 + hydrogen atom ([H]); 378
N-H: CC(=O)NC1=C[N]C=C1CCCC1CC1 + hydrogen atom ([H]); 381
C-H: CC(=O)Nc1c[nH]cc1CC[CH]C1CC1 + hydrogen atom ([H]); 403
C-H: CC(=O)Nc1c[nH]cc1C[CH]CC1CC1 + hydrogen atom ([H]); 406
C-H: [CH2]C(=O)Nc1c[nH]cc1CCCC1CC1 + hydrogen atom ([H]); 408
C-C: [CH2]CCc1c[nH]cc1NC(C)=O + [CH]1CC1; 411
C-H: CC(=O)Nc1c[nH]cc1CCC[C]1CC1 + hydrogen atom ([H]); 440
C-H: CC(=O)Nc1c[nH]cc1CCCC1[CH]C1 + hydrogen atom ([H]); 456
C-C: CC(=O)Nc1[c]c[nH]c1 + [CH2]CCC1CC1; 460
C-N: CC([NH])=O + [c]1c[nH]cc1CCCC1CC1; 484
C-H: CC(=O)Nc1c[nH][c]c1CCCC1CC1 + hydrogen atom ([H]); 501
C-H: CC(=O)Nc1[c][nH]cc1CCCC1CC1 + hydrogen atom ([H]); 506

### CC(=O)Nc1c[nH]nn1

C-N: acetyl radical (C[C]=O) + [NH]c1c[nH]nn1; 359
C-C: methyl radical ([CH3]) + O=[C]Nc1c[nH]nn1; 378
C-H: [CH2]C(=O)Nc1c[nH]nn1 + hydrogen atom ([H]); 410
N-H: CC(=O)NC1=C[N]N=N1 + hydrogen atom ([H]); 412
N-H: CC(=O)[N]c1c[nH]nn1 + hydrogen atom ([H]); 417
C-N: CC([NH])=O + [c]1c[nH]nn1; 500
C-H: CC(=O)Nc1[c][nH]nn1 + hydrogen atom ([H]); 515

### CC(=O)Nc1cc(C#N)cc(N(C)C2CCC(N)NC2F)c1

C-N: CC(=O)Nc1cc(C#N)cc([N]C2CCC(N)NC2F)c1 + methyl radical ([CH3]); 302
C-N: C[N]c1cc(C#N)cc(NC(C)=O)c1 + NC1CC[CH]C(F)N1; 304
C-N: CC(=O)Nc1cc(C#N)cc(N(C)C2CC[CH]NC2F)c1 + amino radical ([NH2]); 353
C-N: acetyl radical (C[C]=O) + CN(c1cc([NH])cc(C#N)c1)C1CCC(N)NC1F; 356
C-C: methyl radical ([CH3]) + CN(c1cc(C#N)cc(N[C]=O)c1)C1CCC(N)NC1F; 370
C-H: CC(=O)Nc1cc(C#N)cc(N(C)[C]2CCC(N)NC2F)c1 + hydrogen atom ([H]); 382
C-H: [CH2]N(c1cc(C#N)cc(NC(C)=O)c1)C1CCC(N)NC1F + hydrogen atom ([H]); 385
C-H: CC(=O)Nc1cc(C#N)cc(N(C)C2CC[C](N)NC2F)c1 + hydrogen atom ([H]); 386
C-N: CC(=O)Nc1c[c]cc(C#N)c1 + C[N]C1CCC(N)NC1F; 407
C-H: [CH2]C(=O)Nc1cc(C#N)cc(N(C)C2CCC(N)NC2F)c1 + hydrogen atom ([H]); 409
N-H: CC(=O)[N]c1cc(C#N)cc(N(C)C2CCC(N)NC2F)c1 + hydrogen atom ([H]); 411
N-H: CC(=O)Nc1cc(C#N)cc(N(C)C2CCC(N)[N]C2F)c1 + hydrogen atom ([H]); 413
C-H: CC(=O)Nc1cc(C#N)cc(N(C)C2[CH]CC(N)NC2F)c1 + hydrogen atom ([H]); 414
C-H: CC(=O)Nc1cc(C#N)cc(N(C)C2CCC(N)N[C]2F)c1 + hydrogen atom ([H]); 420
C-H: CC(=O)Nc1cc(C#N)cc(N(C)C2C[CH]C(N)NC2F)c1 + hydrogen atom ([H]); 423
N-H: CC(=O)Nc1cc(C#N)cc(N(C)C2CCC([NH])NC2F)c1 + hydrogen atom ([H]); 427
C-H: CC(=O)Nc1[c]c(N(C)C2CCC(N)NC2F)cc(C#N)c1 + hydrogen atom ([H]); 460
C-N: CC([NH])=O + CN(c1c[c]cc(C#N)c1)C1CCC(N)NC1F; 464
C-H: CC(=O)Nc1cc(C#N)[c]c(N(C)C2CCC(N)NC2F)c1 + hydrogen atom ([H]); 472
C-F: CC(=O)Nc1cc(C#N)cc(N(C)C2[CH]NC(N)CC2)c1 + fluorine atom ([F]); 475
C-H: CC(=O)Nc1[c]c(C#N)cc(N(C)C2CCC(N)NC2F)c1 + hydrogen atom ([H]); 486
C-C: CC(=O)Nc1c[c]cc(N(C)C2CCC(N)NC2F)c1 + [C]#N; 562

### CC(=O)Nc1cc(C(C)=O)c(CN)c(S(N)(=O)=O)c1

C-N: [CH2]c1c(C(C)=O)cc(NC(C)=O)cc1S(N)(=O)=O + amino radical ([NH2]); 320
N-S: CC(=O)Nc1cc(C(C)=O)c(CN)c([S](=O)=O)c1 + amino radical ([NH2]); 327
C-H: CC(=O)Nc1cc(C(C)=O)c([CH]N)c(S(N)(=O)=O)c1 + hydrogen atom ([H]); 336
C-C: CC(=O)Nc1cc([C]=O)c(CN)c(S(N)(=O)=O)c1 + methyl radical ([CH3]); 345
C-N: acetyl radical (C[C]=O) + CC(=O)c1cc([NH])cc(S(N)(=O)=O)c1CN; 348
C-S: CC(=O)Nc1c[c]c(CN)c(C(C)=O)c1 + N[S](=O)=O; 355
C-C: methyl radical ([CH3]) + CC(=O)c1cc(N[C]=O)cc(S(N)(=O)=O)c1CN; 360
C-C: CC(=O)Nc1c[c]c(CN)c(S(N)(=O)=O)c1 + acetyl radical (C[C]=O); 389
C-H: [CH2]C(=O)c1cc(NC(C)=O)cc(S(N)(=O)=O)c1CN + hydrogen atom ([H]); 399
N-H: CC(=O)[N]c1cc(C(C)=O)c(CN)c(S(N)(=O)=O)c1 + hydrogen atom ([H]); 402
C-H: [CH2]C(=O)Nc1cc(C(C)=O)c(CN)c(S(N)(=O)=O)c1 + hydrogen atom ([H]); 405
C-C: CC(=O)Nc1cc(C(C)=O)[c]c(S(N)(=O)=O)c1 + [CH2]N; 406
N-H: CC(=O)Nc1cc(C(C)=O)c(C[NH])c(S(N)(=O)=O)c1 + hydrogen atom ([H]); 419
N-H: CC(=O)Nc1cc(C(C)=O)c(CN)c(S([NH])(=O)=O)c1 + hydrogen atom ([H]); 451
C-N: CC([NH])=O + CC(=O)c1c[c]cc(S(N)(=O)=O)c1CN; 455
C-H: CC(=O)Nc1[c]c(C(C)=O)c(CN)c(S(N)(=O)=O)c1 + hydrogen atom ([H]); 462
C-H: CC(=O)Nc1[c]c(S(N)(=O)=O)c(CN)c(C(C)=O)c1 + hydrogen atom ([H]); 468